Conformers, calculated (gas phase, atoms numbered as in the SMILES, hydrogens last, machine-learned potential, ±0.4 kJ/mol)

Cc1cccc(C(=O)c2cnccn2)c1CCCN1CCC1:

conformer	shape	relative energy (kJ/mol)
1	C5-C6-C7-O8 -46°; C6-C7-C9-C10 165°; C6-C15-C16-C17 -92°; C15-C16-C17-C18 67°; C16-C17-C18-N19 57°	0.0
2	C5-C6-C7-O8 130°; C6-C7-C9-C10 158°; C6-C15-C16-C17 -66°; C15-C16-C17-C18 -61°; C16-C17-C18-N19 -64°	10.2
3	C5-C6-C7-O8 139°; C6-C7-C9-C10 156°; C6-C15-C16-C17 94°; C15-C16-C17-C18 -175°; C16-C17-C18-N19 -178°	13.7
4	C5-C6-C7-O8 140°; C6-C7-C9-C10 155°; C6-C15-C16-C17 94°; C15-C16-C17-C18 -178°; C16-C17-C18-N19 -176°	15.4

CP(C)C(C)(C)N(C(=O)c1nsc(Br)n1)[C@H](Cl)CCCO:

conformer	shape	relative energy (kJ/mol)
1	C1-P2-C4-C5 141°; P2-C4-N7-C8 73°; C4-N7-C8-O9 -11°; N7-C8-C10-N11 -70°; C4-N7-C16-Cl17 -92°	0.0
2	C1-P2-C4-C5 -166°; P2-C4-N7-C8 -49°; C4-N7-C8-O9 -3°; N7-C8-C10-N11 126°; C4-N7-C16-Cl17 60°	7.0
3	C1-P2-C4-C5 41°; P2-C4-N7-C8 153°; C4-N7-C8-O9 11°; N7-C8-C10-N11 -117°; C4-N7-C16-Cl17 -102°	15.2
4	C1-P2-C4-C5 42°; P2-C4-N7-C8 -112°; C4-N7-C8-O9 179°; N7-C8-C10-N11 91°; C4-N7-C16-Cl17 -117°	16.0
5	C1-P2-C4-C5 164°; P2-C4-N7-C8 -72°; C4-N7-C8-O9 4°; N7-C8-C10-N11 -131°; C4-N7-C16-Cl17 -128°	19.5

CCNS(=O)(=O)c1cccc(CO)c1:

conformer	shape	relative energy (kJ/mol)
1	C1-C2-N3-S4 -170°; C2-N3-S4-O5 51°; N3-S4-C7-C8 -88°; C10-C11-C12-O13 -41°; C11-C12-O13-H26 -62°	0.0
2	C1-C2-N3-S4 169°; C2-N3-S4-O5 177°; N3-S4-C7-C8 -90°; C10-C11-C12-O13 12°; C11-C12-O13-H26 -175°	2.4
3	C1-C2-N3-S4 173°; C2-N3-S4-O5 -52°; N3-S4-C7-C8 -97°; C10-C11-C12-O13 149°; C11-C12-O13-H26 167°	2.6
4	C1-C2-N3-S4 84°; C2-N3-S4-O5 -28°; N3-S4-C7-C8 -109°; C10-C11-C12-O13 -48°; C11-C12-O13-H26 -60°	3.8
5	C1-C2-N3-S4 178°; C2-N3-S4-O5 162°; N3-S4-C7-C8 110°; C10-C11-C12-O13 157°; C11-C12-O13-H26 -63°	4.4

C#CCCC(=O)/C=C(\O)c1ccc([N+](=O)[O-])cc1:

conformer	shape	relative energy (kJ/mol)
1	C2-C3-C4-C5 179°; C3-C4-C5-O6 -1°; C4-C5-C7-C8 179°; C7-C8-O9-H25 0°; C7-C8-C10-C11 -21°; hydrogen bond O9-H···O6 1.64 Å	0.0
2	C2-C3-C4-C5 -69°; C3-C4-C5-O6 -30°; C4-C5-C7-C8 178°; C7-C8-O9-H25 0°; C7-C8-C10-C11 -160°; hydrogen bond O9-H···O6 1.62 Å	2.2
3	C2-C3-C4-C5 67°; C3-C4-C5-O6 47°; C4-C5-C7-C8 -180°; C7-C8-O9-H25 -1°; C7-C8-C10-C11 -161°; hydrogen bond O9-H···O6 1.61 Å	2.3
4	C2-C3-C4-C5 -66°; C3-C4-C5-O6 -50°; C4-C5-C7-C8 180°; C7-C8-O9-H25 0°; C7-C8-C10-C11 -161°; hydrogen bond O9-H···O6 1.61 Å	2.4
5	C2-C3-C4-C5 -65°; C3-C4-C5-O6 -65°; C4-C5-C7-C8 -179°; C7-C8-O9-H25 1°; C7-C8-C10-C11 18°; hydrogen bond O9-H···O6 1.61 Å	2.5

C#CCCOCc1ccco1:

conformer	shape	relative energy (kJ/mol)
1	C2-C3-C4-O5 180°; C3-C4-O5-C6 179°; C4-O5-C6-C7 66°; O5-C6-C7-C8 -111°	0.0
2	C2-C3-C4-O5 179°; C3-C4-O5-C6 173°; C4-O5-C6-C7 62°; O5-C6-C7-C8 81°	1.4
3	C2-C3-C4-O5 -66°; C3-C4-O5-C6 174°; C4-O5-C6-C7 66°; O5-C6-C7-C8 -113°	3.5
4	C2-C3-C4-O5 180°; C3-C4-O5-C6 180°; C4-O5-C6-C7 180°; O5-C6-C7-C8 0°	4.7
5	C2-C3-C4-O5 -68°; C3-C4-O5-C6 172°; C4-O5-C6-C7 -77°; O5-C6-C7-C8 -21°	4.8

C[C@H](c1ccc(CC[C@H](O)C(N)=O)nn1)C1CC1:

conformer	shape	relative energy (kJ/mol)
1	C1-C2-C3-C4 -113°; C5-C6-C7-C8 94°; C6-C7-C8-C9 53°; C7-C8-C9-O10 45°; C8-C9-O10-H30 -67°; hydrogen bond O10-H···N14 1.97 Å	0.0
2	C1-C2-C3-C4 -60°; C5-C6-C7-C8 -147°; C6-C7-C8-C9 -87°; C7-C8-C9-O10 71°; C8-C9-O10-H30 -17°; hydrogen bond O10-H···N14 1.80 Å	1.1
3	C1-C2-C3-C4 143°; C5-C6-C7-C8 89°; C6-C7-C8-C9 59°; C7-C8-C9-O10 -174°; C8-C9-O10-H30 -106°; hydrogen bond O10-H···O13 1.98 Å; hydrogen bond N12-H···N14 2.03 Å	1.7
4	C1-C2-C3-C4 133°; C5-C6-C7-C8 176°; C6-C7-C8-C9 -71°; C7-C8-C9-O10 -95°; C8-C9-O10-H30 -119°; hydrogen bond O10-H···O13 1.96 Å; hydrogen bond N12-H···N14 2.12 Å	3.2
5	C1-C2-C3-C4 -69°; C5-C6-C7-C8 177°; C6-C7-C8-C9 -71°; C7-C8-C9-O10 -95°; C8-C9-O10-H30 -120°; hydrogen bond O10-H···O13 1.96 Å; hydrogen bond N12-H···N14 2.12 Å	8.0